Geometry and vibrations, computed (isolated molecules, Å, at the energy minimum):

C[C@H]1CCC[C@](Cl)(SP(C)C)c2ncccc21, C13H19ClNPS:

Vibrational wavenumbers, cm⁻¹: 38, 42, 60, 74, 106, 136, 149, 185, 201, 210, 216, 223, 244, 256, 274, 283, 308, 312, 336, 345, 370, 388, 450, 479, 492, 507, 544, 566, 610, 638, 688, 719, 746, 779, 806, 811, 819, 835, 851, 878, 900, 911, 938, 950, 962, 975, 999, 1008, 1056, 1073, 1084, 1108, 1133, 1140, 1150, 1185, 1206, 1248, 1263, 1282, 1299, 1312, 1313, 1328, 1344, 1369, 1384, 1391, 1406, 1413, 1459, 1460, 1464, 1472, 1476, 1480, 1481, 1484, 1494, 1511, 1516, 1608, 1634, 3015, 3028, 3029, 3030, 3030, 3036, 3048, 3064, 3075, 3106, 3108, 3114, 3116, 3118, 3134, 3144, 3175, 3201, 3220
Zero-point energy: 186.5 kcal/mol
Entropy at 298.15 K (vibrations below 60 cm^-1 counted as 60): 567.4 J/(mol K)
Rotational constants (GHz): 0.544, 0.281, 0.226

36
C13H19ClNPS
H 1.116 3.966 -2.042
H -0.788 -3.819 -0.135
H -2.418 -2.217 0.297
C 0.796 0.322 1.432
S 0.751 0.819 -1.222
H -0.916 0.188 -3.863
H 0.836 -3.684 0.533
H 2.684 -1.641 4.103
H -1.873 1.985 -0.001
N 1.625 0.953 2.259
H -3.226 0.042 0.102
H 0.500 3.995 -3.703
C 0.905 3.355 -2.917
C -0.277 1.060 -3.982
H -0.570 -3.712 1.606
H -0.647 1.650 -4.822
C -1.469 1.129 0.537
C 2.143 -1.106 3.337
Cl 0.430 2.953 0.770
C 1.293 -1.767 2.462
H 1.179 -2.837 2.551
C -2.150 -0.124 0.012
H 0.740 0.735 -4.203
H -1.940 -0.224 -1.056
C -0.194 -3.349 0.648
H -0.035 -1.566 -0.491
C -0.323 -1.834 0.528
C 0.061 1.222 0.427
H 1.827 2.891 -3.265
P -0.366 2.108 -2.474
C 0.594 -1.078 1.473
C 2.283 0.260 3.188
H -1.705 1.276 1.595
H 2.942 0.833 3.828
C -1.790 -1.424 0.710
H -2.021 -1.364 1.778

C[C@H]1CCC[C@@](Cl)(SP(C)C)c2ncccc21, C13H19ClNPS:

Vibrational wavenumbers, cm⁻¹: 43, 55, 75, 88, 100, 140, 159, 171, 193, 208, 211, 227, 237, 260, 271, 296, 301, 310, 341, 344, 370, 388, 456, 467, 492, 504, 543, 565, 608, 637, 688, 719, 744, 779, 802, 816, 820, 835, 856, 878, 895, 912, 948, 952, 962, 974, 999, 1002, 1056, 1074, 1086, 1106, 1127, 1144, 1149, 1186, 1205, 1255, 1266, 1285, 1297, 1312, 1316, 1328, 1344, 1366, 1385, 1391, 1408, 1413, 1460, 1465, 1465, 1473, 1474, 1480, 1483, 1489, 1495, 1511, 1515, 1612, 1633, 3016, 3028, 3029, 3031, 3032, 3036, 3058, 3067, 3082, 3093, 3108, 3113, 3115, 3119, 3136, 3139, 3178, 3202, 3220
Zero-point energy: 186.5 kcal/mol
Entropy at 298.15 K (vibrations below 60 cm^-1 counted as 60): 565.3 J/(mol K)
Rotational constants (GHz): 0.630, 0.249, 0.211

36
C13H19ClNPS
H 0.632 0.791 2.905
C -3.839 1.274 -2.800
C 1.062 0.388 -0.297
C 2.698 1.684 -1.272
H -2.407 -0.731 -4.290
C 3.620 1.345 -0.301
N 1.453 1.212 -1.265
H 1.058 -1.825 1.450
S -1.075 0.736 -1.929
C -1.241 0.375 0.806
H 4.627 1.737 -0.332
Cl -0.466 -1.847 -0.619
H 2.951 2.351 -2.086
C 0.372 -0.257 2.726
C -2.829 -1.252 -3.431
H -3.961 2.087 -2.087
H 0.350 -0.744 3.704
H -3.284 1.637 -3.665
C -0.402 -0.037 -0.407
H -1.264 -1.418 1.978
C 1.916 -0.017 0.753
H -1.744 0.033 2.828
C 2.626 -1.343 2.799
H 3.034 -0.497 3.355
P -3.004 -0.143 -1.978
H 3.436 -1.814 2.244
H -2.288 0.258 0.528
H -4.826 0.945 -3.127
H 3.919 0.214 1.481
C -1.017 -0.364 2.117
H -3.814 -1.645 -3.691
H 2.255 -2.064 3.527
H -1.058 1.446 0.936
C 3.213 0.488 0.712
H -2.181 -2.084 -3.163
C 1.477 -0.918 1.890

C#CC[C@H](O)[C@@H](O)COC, C7H12O3:

Vibrational wavenumbers, cm⁻¹: 44, 81, 90, 116, 162, 182, 230, 262, 288, 326, 338, 370, 409, 427, 520, 598, 639, 642, 656, 765, 790, 924, 966, 981, 989, 1066, 1076, 1109, 1148, 1169, 1190, 1206, 1236, 1255, 1283, 1310, 1349, 1359, 1394, 1416, 1433, 1464, 1481, 1482, 1500, 1507, 1523, 2177, 2989, 3008, 3019, 3047, 3064, 3070, 3071, 3112, 3146, 3465, 3748, 3782
Zero-point energy: 116.4 kcal/mol
Entropy at 298.15 K (vibrations below 60 cm^-1 counted as 60): 439.3 J/(mol K)
Rotational constants (GHz): 2.445, 0.702, 0.666

22
C7H12O3
O -0.107 -1.919 0.375
H -0.698 1.364 0.137
H -2.947 0.697 1.019
C 1.378 -0.188 -0.441
H -0.749 1.648 4.509
H 1.592 -0.037 -3.696
H 0.566 -0.381 1.501
C -1.008 0.317 0.219
C -2.038 0.187 1.334
C 2.003 -0.000 -2.692
C -1.556 0.753 2.589
H 2.761 -0.779 -2.581
H -2.278 -0.869 1.466
O 0.939 -0.212 -1.789
O -1.661 -0.107 -0.968
H 2.469 0.975 -2.525
C 0.227 -0.550 0.477
H 2.188 -0.911 -0.302
H -1.006 -0.040 -1.674
H 1.752 0.813 -0.191
C -1.118 1.232 3.605
H -0.712 -1.992 -0.371

CC(C)(CCl)[C@H]1CNC[C@@H](C(F)(F)/C(O)=N/O)C1, C11H19ClF2N2O2:

Vibrational wavenumbers, cm⁻¹: 25, 31, 43, 70, 82, 113, 127, 160, 181, 203, 216, 242, 251, 263, 276, 290, 304, 321, 334, 343, 352, 384, 390, 402, 445, 465, 480, 516, 524, 538, 555, 602, 711, 750, 774, 779, 814, 857, 881, 896, 905, 934, 937, 953, 957, 984, 986, 1028, 1037, 1079, 1106, 1124, 1132, 1148, 1161, 1180, 1194, 1205, 1229, 1258, 1273, 1284, 1304, 1318, 1332, 1333, 1340, 1349, 1366, 1381, 1386, 1405, 1408, 1420, 1425, 1485, 1487, 1492, 1494, 1494, 1500, 1506, 1510, 1516, 1519, 1734, 3010, 3032, 3034, 3036, 3037, 3041, 3052, 3084, 3093, 3100, 3103, 3109, 3110, 3124, 3128, 3146, 3508, 3743, 3862
Zero-point energy: 192.9 kcal/mol
Entropy at 298.15 K (vibrations below 60 cm^-1 counted as 60): 583.3 J/(mol K)
Rotational constants (GHz): 0.697, 0.192, 0.176

37
C11H19ClF2N2O2
H -0.574 3.128 2.881
H -2.085 1.571 3.834
C -1.730 0.749 3.211
N 2.108 -1.461 -4.047
C 2.363 -1.233 -2.819
H -0.978 0.198 3.775
H 0.335 -2.494 -1.658
H -0.292 -2.555 0.591
H 2.633 -2.670 -5.375
H -2.241 -0.489 -0.030
H 0.250 2.865 1.339
C -1.508 -0.927 0.653
H -2.661 2.830 1.718
H -2.056 -1.322 1.506
H -2.575 0.090 3.025
O 3.202 -1.934 -2.048
C -2.261 2.005 1.126
Cl 1.313 1.766 3.110
C -0.124 2.378 2.235
F 0.840 0.529 -2.946
H -3.085 1.327 0.914
O 2.879 -2.575 -4.454
H 0.212 -0.342 1.764
C -0.130 -1.619 -1.202
H -0.827 -1.203 -1.933
C 1.672 -0.105 -2.089
H 1.061 1.326 0.151
F 2.632 0.799 -1.737
N -0.898 -2.053 -0.046
C -0.503 0.145 1.091
C 0.922 -0.562 -0.853
H -0.391 1.135 -0.830
H -1.902 2.415 0.182
H 3.598 -2.613 -2.611
C 0.279 0.623 -0.135
H 1.670 -1.016 -0.198
C -1.149 1.292 1.904